Computed conformers of CSC(=O)Cc1ccc(C(F)(F)F)cc1 (isolated molecules, atoms numbered as in the SMILES, hydrogens last, ±0.4 kJ/mol)

conformer,shape,energy above the lowest (kJ/mol)
1,C1-S2-C3-O4 2°; S2-C3-C5-C6 101°; C3-C5-C6-C7 72°; C8-C9-C10-F11 -150°,0.00
2,C1-S2-C3-O4 -2°; S2-C3-C5-C6 -99°; C3-C5-C6-C7 107°; C8-C9-C10-F11 -31°,0.05
3,C1-S2-C3-O4 -3°; S2-C3-C5-C6 -98°; C3-C5-C6-C7 -71°; C8-C9-C10-F11 -33°,0.13
4,C1-S2-C3-O4 -1°; S2-C3-C5-C6 -100°; C3-C5-C6-C7 -68°; C8-C9-C10-F11 169°,0.17
5,C1-S2-C3-O4 -2°; S2-C3-C5-C6 -108°; C3-C5-C6-C7 104°; C8-C9-C10-F11 -22°,0.30